Calculated isomers (gas phase, 298.15 K):

**C9H12O (±0.2 kcal/mol)**

isomer	relative enthalpy (kcal/mol)
C#CCCO/C=C\CC=C	1.1
C#CCCO/C=C/CC=C	0.0

**C11H12O4S (±0.3 kcal/mol)**

isomer	relative enthalpy (kcal/mol)
CS(=O)(=O)c1cccc(/C=C\CC(=O)O)c1	0.8
CS(=O)(=O)c1cccc(/C=C/CC(=O)O)c1	0.0

**CH4BrP (±0.17 kcal/mol)**

isomer	relative enthalpy (kcal/mol)
PCBr	19.9
C[P@@H]Br	0.0

**C6H8O2 (±0.18 kcal/mol)**

isomer	relative enthalpy (kcal/mol)
C=C(C)[C@@H]1O[C@@H]1C=O	0.8
C=C(C)[C@@H]1O[C@H]1C=O	0.0

**C6H7FO4 (±0.2 kcal/mol)**

isomer	relative enthalpy (kcal/mol)
COC(=O)[C@@H]1C(=O)OC[C@@H]1F	2.7
COC(=O)[C@@H]1C(=O)OC[C@H]1F	0.0

**C12H14O2 (±0.2 kcal/mol)**

isomer	relative enthalpy (kcal/mol)
CO/C=C(\Oc1ccccc1)C1CC1	1.1
CO/C=C(/Oc1ccccc1)C1CC1	0.0

**C9H11NO2 (±0.2 kcal/mol)**

isomer	relative enthalpy (kcal/mol)
C#CC(=C)CO/C=C/NC(C)=O	4.0
C#CC(=C)CO/C=C\NC(C)=O	0.0

**C9H8N2O (±0.5 kcal/mol)**

isomer	relative enthalpy (kcal/mol)
C=C[C@@H](N=C=O)c1ccncc1	34.9
N#CC[C@@H](C=O)c1ccncc1	31.7
N#Cc1cccc(C(=O)CN)c1	22.8
Nc1ccc2ccc(O)cc2n1	0.0